Calculated effects of one substituent (gas phase, 298.15 K, machine-learned potential, ±0.5 kcal/mol):

**Deprotonation enthalpy**

substituent      molecule                   product                        deprotonation enthalpy (kcal/mol)
nitro            NCC(O)C(=O)OC[N+](=O)[O-]  NCC(O)C(=O)O[CH-][N+](=O)[O-]  345.9
acetyl           CC(=O)COC(=O)C(O)CN        CC(=O)[CH-]OC(=O)C(O)CN        350.7
formyl           NCC(O)C(=O)OCC=O           NCC(O)C(=O)O[CH-]C=O           353.0
carboxy          NCC(O)C(=O)OCC(=O)O        NCC(O)C(=O)O[CH-]C(=O)O        354.7
cyano            N#CCOC(=O)C(O)CN           N#C[CH-]OC(=O)C(O)CN           356.8
methoxycarbonyl  COC(=O)COC(=O)C(O)CN       COC(=O)[CH-]OC(=O)C(O)CN       357.9
methylsulfonyl   CS(=O)(=O)COC(=O)C(O)CN    CS(=O)(=O)[CH-]OC(=O)C(O)CN    359.6
carbamoyl        NCC(O)C(=O)OCC(N)=O        NCC(O)C(=O)O[CH-]C(N)=O        369.0

**Proton affinity**

substituent      molecule                   product                         proton affinity (kcal/mol)
trifluoromethyl  N=C(CC(F)(F)F)OCOC(F)(F)F  [NH2+]=C(CC(F)(F)F)OCOC(F)(F)F  211.4
chloro           N=C(CCl)OCOC(F)(F)F        [NH2+]=C(CCl)OCOC(F)(F)F        213.3
difluoromethyl   N=C(CC(F)F)OCOC(F)(F)F     [NH2+]=C(CC(F)F)OCOC(F)(F)F     213.7
fluoro           N=C(CF)OCOC(F)(F)F         [NH2+]=C(CF)OCOC(F)(F)F         215.4
4-pyridyl        N=C(Cc1ccncc1)OCOC(F)(F)F  [NH2+]=C(Cc1ccncc1)OCOC(F)(F)F  218.1
ethyl            CCCC(=N)OCOC(F)(F)F        CCCC(=[NH2+])OCOC(F)(F)F        220.9
carbamoyl        N=C(CC(N)=O)OCOC(F)(F)F    NC(=O)CC(=[NH2+])OCOC(F)(F)F    225.4
2-oxopropyl      CC(=O)CCC(=N)OCOC(F)(F)F   CC(=O)CCC(=[NH2+])OCOC(F)(F)F   226.4